**Computed conformers (gas phase, atoms numbered as in the SMILES, hydrogens last, ±0.1 kcal/mol)**

Nc1ccc(Cn2nnc(CO)n2)c(/C=N\O)c1:

{"conformer": "1", "shape": "H19-N1-C2-C3 26°; C4-C5-C6-N7 48°; C5-C6-N7-N8 -97°; N9-C10-C11-O12 -36°; C10-C11-O12-H27 39°", "energy_above_the_lowest_kcal_per_mol": 0.00}
{"conformer": "2", "shape": "H19-N1-C2-C3 -156°; C4-C5-C6-N7 -45°; C5-C6-N7-N8 -86°; N9-C10-C11-O12 54°; C10-C11-O12-H27 -50°", "energy_above_the_lowest_kcal_per_mol": 0.37}
{"conformer": "3", "shape": "H19-N1-C2-C3 -157°; C4-C5-C6-N7 -83°; C5-C6-N7-N8 -92°; N9-C10-C11-O12 -27°; C10-C11-O12-H27 32°; hydrogen bond O12-H···N9 2.26 Å", "energy_above_the_lowest_kcal_per_mol": 0.52}
{"conformer": "4", "shape": "H19-N1-C2-C3 -157°; C4-C5-C6-N7 47°; C5-C6-N7-N8 -101°; N9-C10-C11-O12 -165°; C10-C11-O12-H27 -30°; hydrogen bond O12-H···N13 2.26 Å", "energy_above_the_lowest_kcal_per_mol": 0.56}
{"conformer": "5", "shape": "H19-N1-C2-C3 27°; C4-C5-C6-N7 -86°; C5-C6-N7-N8 99°; N9-C10-C11-O12 147°; C10-C11-O12-H27 47°", "energy_above_the_lowest_kcal_per_mol": 0.70}

Nc1ccc(F)c(/C=C/c2ccccc2)c1C=O:

{"conformer": "1", "shape": "H19-N1-C2-C3 171°; C5-C7-C8-C9 140°; C8-C9-C10-C11 8°; C7-C16-C17-O18 173°; hydrogen bond N1-H···O18 1.89 Å", "energy_above_the_lowest_kcal_per_mol": 0.00}
{"conformer": "2", "shape": "H19-N1-C2-C3 -170°; C5-C7-C8-C9 40°; C8-C9-C10-C11 -168°; C7-C16-C17-O18 -178°; hydrogen bond N1-H···O18 1.89 Å", "energy_above_the_lowest_kcal_per_mol": 0.58}
{"conformer": "3", "shape": "H19-N1-C2-C3 -10°; C5-C7-C8-C9 -41°; C8-C9-C10-C11 10°; C7-C16-C17-O18 175°; hydrogen bond N1-H···O18 1.90 Å", "energy_above_the_lowest_kcal_per_mol": 0.78}
{"conformer": "4", "shape": "H19-N1-C2-C3 11°; C5-C7-C8-C9 -30°; C8-C9-C10-C11 15°; C7-C16-C17-O18 -25°", "energy_above_the_lowest_kcal_per_mol": 6.31}

Nc1ccc(/N=C\c2cccc3ccccc23)c(CO)c1:

{"conformer": "1", "shape": "H22-N1-C2-C3 -158°; C4-C5-N6-C7 46°; N6-C7-C8-C9 -127°; C5-C18-C19-O20 -57°; C18-C19-O20-H36 55°; hydrogen bond O20-H···N6 2.06 Å", "energy_above_the_lowest_kcal_per_mol": 0.00}
{"conformer": "2", "shape": "H22-N1-C2-C3 -155°; C4-C5-N6-C7 -50°; N6-C7-C8-C9 -51°; C5-C18-C19-O20 58°; C18-C19-O20-H36 -55°; hydrogen bond O20-H···N6 2.07 Å", "energy_above_the_lowest_kcal_per_mol": 0.02}
{"conformer": "3", "shape": "H22-N1-C2-C3 156°; C4-C5-N6-C7 -52°; N6-C7-C8-C9 -48°; C5-C18-C19-O20 58°; C18-C19-O20-H36 -54°; hydrogen bond O20-H···N6 2.07 Å", "energy_above_the_lowest_kcal_per_mol": 0.24}
{"conformer": "4", "shape": "H22-N1-C2-C3 -26°; C4-C5-N6-C7 -42°; N6-C7-C8-C9 126°; C5-C18-C19-O20 -56°; C18-C19-O20-H36 72°; hydrogen bond O20-H···N6 2.19 Å", "energy_above_the_lowest_kcal_per_mol": 0.42}
{"conformer": "5", "shape": "H22-N1-C2-C3 156°; C4-C5-N6-C7 -52°; N6-C7-C8-C9 -51°; C5-C18-C19-O20 -59°; C18-C19-O20-H36 73°; hydrogen bond O20-H···N6 2.29 Å", "energy_above_the_lowest_kcal_per_mol": 0.87}

Nc1ccc(NC(=O)[C@H]2CC[C@H]3OCCC[C@H]32)cc1:

{"conformer": "1", "shape": "H20-N1-C2-C3 154°; C4-C5-N6-C7 -27°; C5-N6-C7-O8 11°; N6-C7-C9-C10 -37°; C11 on C12 equatorial; C9 on C17 axial; hydrogen bond N6-H···O13 2.09 Å", "energy_above_the_lowest_kcal_per_mol": 0.00}
{"conformer": "2", "shape": "H20-N1-C2-C3 -156°; C4-C5-N6-C7 175°; C5-N6-C7-O8 2°; N6-C7-C9-C10 -75°; hydrogen bond N6-H···O13 1.90 Å", "energy_above_the_lowest_kcal_per_mol": 2.60}
{"conformer": "3", "shape": "H20-N1-C2-C3 155°; C4-C5-N6-C7 12°; C5-N6-C7-O8 -8°; N6-C7-C9-C10 153°; C11 on C12 equatorial; C9 on C17 axial", "energy_above_the_lowest_kcal_per_mol": 2.61}
{"conformer": "4", "shape": "H20-N1-C2-C3 -28°; C4-C5-N6-C7 -168°; C5-N6-C7-O8 -4°; N6-C7-C9-C10 163°; C11 on C12 axial; C9 on C17 equatorial", "energy_above_the_lowest_kcal_per_mol": 2.82}